# Heats of reaction, calculated (gas phase, 298.15 K, ±0.03 eV)

| reaction | type | reaction enthalpy (eV) |
| --- | --- | --- |
| ON=CNc1cocn1 + nitric acid, O[N+](=O)[O-] = O=[N+]([O-])c1nc(NC=NO)co1 + water, O | nitration of the aromatic ring with nitric acid | -0.786 |
| ON=CNc1cocn1 + nitric acid, O[N+](=O)[O-] = O=[N+]([O-])c1ocnc1NC=NO + water, O | nitration of the aromatic ring with nitric acid | -1.209 |
| ON=CNc1cocn1 + hydrogen, [H][H] = ONCNc1cocn1 | hydrogenation of the C=N bond | -0.415 |
| ON=CNc1cocn1 + chlorine, ClCl = ON=CNc1coc(Cl)n1 + hydrogen chloride, Cl | chlorination of the aromatic ring | -1.109 |
| ON=CNc1cocn1 + chlorine, ClCl = ON=CNc1ncoc1Cl + hydrogen chloride, Cl | chlorination of the aromatic ring | -1.101 |
| CCCC(Br)c1ccco1 + chlorine, ClCl = CCCC(Cl)(Br)c1ccco1 + hydrogen chloride, Cl | chlorination of a saturated carbon | -1.116 |
| CCCC(Br)c1ccco1 + chlorine, ClCl = CCCC(Br)c1cc(Cl)co1 + hydrogen chloride, Cl | chlorination of the aromatic ring | -1.103 |
| CCCC(Br)c1ccco1 = CCC=Cc1ccco1 + hydrogen bromide, Br | loss of hydrogen bromide | 0.562 |
| CCCC(Br)c1ccco1 + ammonia, N = CCCC(N)c1ccco1 + hydrogen bromide, Br | exchange of bromine for amino | 0.190 |
| CCCC(Br)c1ccco1 + chlorine, ClCl = CCCC(Br)c1occc1Cl + hydrogen chloride, Cl | chlorination of the aromatic ring | -1.159 |
| CCCC(Br)c1ccco1 + chlorine, ClCl = CCC(Cl)C(Br)c1ccco1 + hydrogen chloride, Cl | chlorination of a saturated carbon | -1.258 |
| CCCC(Br)c1ccco1 + methane, C = CCCCBr + 2-methylfuran, Cc1ccco1 | exchange of groups with methane | 0.147 |
| CCCC(Br)c1ccco1 + nitric acid, O[N+](=O)[O-] = CCCC(Br)c1ccc([N+](=O)[O-])o1 + water, O | nitration of the aromatic ring with nitric acid | -1.092 |